**Conformers of CO[C@H]1CC[C@](C#N)(C(C)=O)[C@@H](S(N)(=O)=O)C1, computed (gas phase, atoms numbered as in the SMILES, hydrogens last, machine-learned potential, ±0.4 kJ/mol)**

conformer: shape | energy above the lowest (kJ/mol)
- 1: C1-O2-C3-C4 165°; C5-C6-C9-C10 108°; C6-C12-S13-N14 83°; C12-S13-N14-H30 128°; O2 on C3 equatorial; C7 on C6 axial; C9 on C6 equatorial; S13 on C12 equatorial | 0.0
- 2: C1-O2-C3-C4 75°; C5-C6-C9-C10 108°; C6-C12-S13-N14 83°; C12-S13-N14-H30 -101°; O2 on C3 equatorial; C7 on C6 axial; C9 on C6 equatorial; S13 on C12 equatorial | 0.7
- 3: C1-O2-C3-C4 -59°; C5-C6-C9-C10 108°; C6-C12-S13-N14 84°; C12-S13-N14-H30 -101°; O2 on C3 equatorial; C7 on C6 axial; C9 on C6 equatorial; S13 on C12 equatorial | 9.0
- 4: C1-O2-C3-C4 166°; C5-C6-C9-C10 97°; C6-C12-S13-N14 -33°; C12-S13-N14-H30 -101°; O2 on C3 equatorial; C7 on C6 axial; C9 on C6 equatorial; S13 on C12 equatorial | 10.7
- 5: C1-O2-C3-C4 73°; C5-C6-C9-C10 98°; C6-C12-S13-N14 -34°; C12-S13-N14-H30 -99°; O2 on C3 equatorial; C7 on C6 axial; C9 on C6 equatorial; S13 on C12 equatorial | 12.4